## Reaction enthalpies from bond strengths, computed (isolated molecules, 298.15 K, bond dissociation enthalpies in kJ/mol, machine-learned potential, ±3 kJ/mol)

CC(C)(C)C1OC1c1ccc(Cl)cc1 + O -> OC1OC1c1ccc(Cl)cc1 + CC(C)C
Broken: C-C in CC(C)(C)C1OC1c1ccc(Cl)cc1 393.7, O-H in O 496.4
Formed: C-O in OC1OC1c1ccc(Cl)cc1 443.4, C-H in CC(C)C 404.9
ΔH = 890.1 - 848.3 = 41.8 kJ/mol